# Isomers of C13H14NP, calculated (gas phase, 298.15 K, ±0.7 kcal/mol)

| isomer | enthalpy above the lowest of these (kcal/mol) |
| --- | --- |
| CP(C)c1cccc(-c2ccncc2)c1 | 0.0 |
| CP(C)c1ccc(-c2ccncc2)cc1 | 0.1 |
| c1ccc(CC[P@@H]c2ccncc2)cc1 | 9.4 |